Calculated bonds broken and formed (isolated molecules, 298.15 K, bond dissociation enthalpies in kcal/mol, ±0.5 kcal/mol)

Cc1ccnc(C)c1C + O → CO + Cc1cccnc1C: ΔH 17.1 kcal/mol
  broken: C-C in Cc1ccnc(C)c1C 102.1, O-H in O 118.6
  formed: C-O in CO 91.8, C-H in Cc1cccnc1C 111.8

COCC(=O)C=CO + C → COC=CC(=O)COC + [H][H]: ΔH 29.6 kcal/mol
  broken: O-H in COCC(=O)C=CO 94.1, C-H in C 104.7
  formed: O-C in COC=CC(=O)COC 65.1, H-H in [H][H] 104.1

CCC(=O)NCC#N + F → N#CCNC(=O)CF + C: ΔH 10.1 kcal/mol
  broken: C-C in CCC(=O)NCC#N 86.7, F-H in F 136.3
  formed: C-F in N#CCNC(=O)CF 108.2, C-H in C 104.7